# Computed geometry and vibrations of COCN1C=CNC=C1, C6H10N2O (isolated molecules, Å, at the energy minimum)

19
COCN1C=CNC=C1
H 0.315 3.349 1.797
C -1.154 -1.882 0.610
O -0.487 2.302 0.270
H 1.455 -0.400 -1.686
C -1.059 -0.559 0.474
C 0.699 -2.166 -0.819
H 0.984 1.710 1.611
C -0.204 1.351 -0.711
C 0.635 2.597 1.083
H 1.453 2.997 0.477
H -1.085 1.332 -1.361
N 0.073 0.052 -0.130
N -0.118 -2.746 0.181
H -0.447 -3.666 -0.062
C 0.791 -0.842 -0.959
H -1.814 0.113 0.847
H 0.676 1.637 -1.298
H 1.286 -2.838 -1.423
H -1.998 -2.339 1.099

Harmonic vibrations (cm^-1): 56, 62, 123, 171, 250, 282, 378, 453, 479, 551, 580, 657, 670, 706, 727, 843, 883, 899, 960, 972, 1024, 1044, 1085, 1158, 1184, 1189, 1199, 1229, 1234, 1293, 1348, 1363, 1424, 1458, 1464, 1478, 1495, 1515, 1523, 1693, 1758, 2994, 3011, 3046, 3090, 3151, 3219, 3228, 3242, 3247, 3591
Zero-point energy: 422.7 kJ/mol
Entropy at 298.15 K (vibrations below 60 cm^-1 counted as 60): 389.4 J/(mol K)
Rotational constants (GHz): 4.014, 1.017, 0.909